Effects of one substituent (computed, isolated molecules, 298.15 K, ±0.02 eV):

**Bond dissociation enthalpy**

substituent: molecule, product, bond dissociation enthalpy (eV)
methoxycarbonyl: CCC(N)C(=O)NCC(=O)OC, CC[CH]C(=O)NCC(=O)OC + [NH2], 3.555
hydroxy: CCC(N)C(=O)NCO, CC[CH]C(=O)NCO + [NH2], 3.562
chloro: CCC(N)C(=O)NCCl, CC[CH]C(=O)NCCl + [NH2], 3.579
cyclopropyl: CCC(N)C(=O)NCC1CC1, CC[CH]C(=O)NCC1CC1 + [NH2], 3.595
aminomethyl: CCC(N)C(=O)NCCN, CC[CH]C(=O)NCCN + [NH2], 3.598
nitro: CCC(N)C(=O)NC[N+](=O)[O-], CC[CH]C(=O)NC[N+](=O)[O-] + [NH2], 3.599
carbamoyl: CCC(N)C(=O)NCC(N)=O, CC[CH]C(=O)NCC(N)=O + [NH2], 3.600
amino: CCC(N)C(=O)NCN, CC[CH]C(=O)NCN + [NH2], 3.634

**Deprotonation enthalpy**

substituent: molecule, product, deprotonation enthalpy (eV)
methylthio: COC(O)(CCF)SC, COC([O-])(CCF)SC, 14.838
4-nitrophenyl: COC(O)(CCF)c1ccc([N+](=O)[O-])cc1, COC([O-])(CCF)c1ccc([N+](=O)[O-])cc1, 14.895
4-(trifluoromethyl)phenyl: COC(O)(CCF)c1ccc(C(F)(F)F)cc1, COC([O-])(CCF)c1ccc(C(F)(F)F)cc1, 15.030
methoxy: COC(O)(CCF)OC, COC([O-])(CCF)OC, 15.164
fluoromethyl: COC(O)(CF)CCF, COC([O-])(CF)CCF, 15.354
H: COC(O)CCF, COC([O-])CCF, 15.601

**Proton affinity**

substituent: molecule, product, proton affinity (eV)
bromo: CC(=O)C(=O)CBr, CC(=O)C(=[OH+])CBr, 8.057
4-cyanophenyl: CC(=O)C(=O)Cc1ccc(C#N)cc1, CC(=O)C(=[OH+])Cc1ccc(C#N)cc1, 8.125
propargyl: C#CCCC(=O)C(C)=O, C#CCCC(=[OH+])C(C)=O, 8.266
phenoxy: CC(=O)C(=O)COc1ccccc1, CC(=O)C(=[OH+])COc1ccccc1, 8.315
formyl: CC(=O)C(=O)CC=O, CC(=O)C(=[OH+])CC=O, 8.342
isopropenyl: C=C(C)CC(=O)C(C)=O, C=C(C)CC(=[OH+])C(C)=O, 8.395
phenyl: CC(=O)C(=O)Cc1ccccc1, CC(=O)C(=[OH+])Cc1ccccc1, 8.476
trimethylsilyl: CC(=O)C(=O)C[Si](C)(C)C, CC(=O)C(=[OH+])C[Si](C)(C)C, 8.882